Electron affinities of radicals, computed (isolated molecules, 298.15 K, ±0.5 kcal/mol)

radical,anion,electron affinity (kcal/mol)
[C]#Cc1cc(O)no1,[C-]#Cc1cc(O)no1,86.6
C#Cc1cc([O])no1,C#Cc1cc([O-])no1,67.9
[CH2]C(=O)C1CCN(c2ccccc2)CC1,[CH2-]C(=O)C1CCN(c2ccccc2)CC1,48.0
CC(=O)[C]1CCN(c2ccccc2)CC1,CC(=O)[C-]1CCN(c2ccccc2)CC1,40.2
C=CC1=N[N]C(CC)=C1,C=Cc1cc(CC)[n-]n1,62.9